Distorted molecules: computed positions (Å) and forces (eV/Å, ±0.009); atoms in the order of the SMILES, hydrogens last

COC(=O)C[C@](N)(F)C#N:

Energy above the relaxed shape: 4.536 eV

atom,x (Å),y (Å),z (Å),Fx (eV/Å),Fy (eV/Å),Fz (eV/Å)
C1,-2.590,-1.588,0.447,0.175,-1.896,-1.209
O2,-1.714,-0.636,-0.292,-13.876,-2.008,-3.384
C3,-0.650,-0.578,0.122,13.838,1.226,6.006
O4,-0.175,-1.215,1.110,-0.714,1.643,-2.540
C5,0.122,0.540,-0.786,-0.427,-4.915,4.000
C6,1.223,1.047,-0.015,5.362,3.056,1.122
N7,2.266,0.224,0.525,-0.051,2.353,-7.180
F8,0.869,1.810,1.069,-2.197,1.011,0.749
C9,1.987,2.045,-0.849,3.690,7.173,-8.998
N10,2.463,2.871,-1.802,-3.968,-7.047,8.283
H11,-3.603,-1.529,0.030,0.652,0.136,-0.228
H12,-2.639,-1.401,1.503,0.436,0.488,0.270
H13,-2.115,-2.616,0.287,-0.906,1.467,0.254
H14,-0.656,1.088,-1.109,-1.845,2.848,-0.899
H15,0.428,-0.091,-1.530,1.288,-1.108,-2.247
H16,3.069,0.631,0.847,1.731,1.584,0.716
H17,1.876,-0.369,1.050,-3.186,-6.010,5.283

CN(C)C/C=C\C(F)F:

Energy above the relaxed shape: 1.020 eV

atom,x (Å),y (Å),z (Å),Fx (eV/Å),Fy (eV/Å),Fz (eV/Å)
C1,-0.963,0.280,2.295,-2.488,6.847,3.129
N2,-0.149,0.753,1.266,1.079,-1.205,-1.282
C3,-0.837,1.593,0.301,-0.182,-0.018,0.163
C4,0.293,-0.488,0.647,0.776,-0.116,-0.892
C5,1.407,-0.235,-0.321,0.046,-0.117,-0.073
C6,1.477,-0.596,-1.603,0.041,0.033,-0.019
C7,0.417,-1.311,-2.359,0.017,-0.009,-0.004
F8,0.129,-0.620,-3.498,-0.002,0.001,0.000
F9,0.870,-2.534,-2.757,-0.008,0.005,0.003
H10,-1.324,1.401,2.861,0.658,-2.817,-1.140
H11,-0.493,-0.135,3.125,1.041,-1.346,0.822
H12,-1.933,-0.074,2.084,-1.021,-1.258,-0.762
H13,-1.744,1.108,-0.094,0.016,0.005,0.006
H14,-0.179,1.819,-0.535,0.031,-0.053,0.061
H15,-1.127,2.528,0.776,-0.011,-0.018,0.059
H16,-0.547,-1.024,0.180,0.023,0.038,0.015
H17,0.677,-1.134,1.442,0.008,0.048,-0.073
H18,2.244,0.307,0.102,-0.005,-0.008,-0.005
H19,2.357,-0.362,-2.188,-0.017,-0.002,-0.007
H20,-0.513,-1.461,-1.818,-0.003,-0.009,-0.003

CS(=O)(=O)[C@H]1C[C@@H]1/C=C/O:

Energy above the relaxed shape: 9.064 eV

atom,x (Å),y (Å),z (Å),Fx (eV/Å),Fy (eV/Å),Fz (eV/Å)
C1,-0.024,-0.673,3.186,2.944,5.333,1.061
S2,-0.179,0.721,2.001,-5.727,0.349,-2.708
O3,-1.712,1.283,1.889,5.912,-2.831,0.601
O4,0.826,1.676,2.252,1.274,1.255,1.419
C5,0.357,0.083,0.449,-2.754,-2.549,-2.556
C6,-0.895,-0.882,-0.544,-3.585,7.904,6.966
C7,-0.438,0.379,-1.033,-12.214,1.058,15.731
C8,0.398,0.732,-1.820,7.807,-3.989,-16.745
C9,0.390,-0.142,-3.060,-4.996,-0.750,9.067
O10,1.167,-0.360,-3.987,5.292,3.578,-5.569
H11,-0.278,0.061,4.105,1.246,-2.341,-1.287
H12,1.032,-1.092,2.977,-1.772,0.814,1.009
H13,-0.782,-1.303,3.044,-2.850,-2.638,-0.610
H14,1.231,-0.562,0.289,-0.020,0.696,0.634
H15,-0.661,-1.737,-0.791,3.020,-8.156,-2.889
H16,-1.790,-0.936,0.273,1.798,0.680,-2.612
H17,-1.224,1.288,-0.528,1.730,-2.323,-1.616
H18,0.914,1.493,-2.103,2.964,5.471,0.111
H19,-0.205,-1.051,-3.029,-0.871,0.202,0.891
H20,1.503,0.579,-4.111,0.803,-1.759,-0.900

CC(=O)/C=C\[C@H](O)c1ccc([N+](=O)[O-])cc1:

Energy above the relaxed shape: 0.447 eV

atom,x (Å),y (Å),z (Å),Fx (eV/Å),Fy (eV/Å),Fz (eV/Å)
C1,4.077,0.441,2.748,-0.925,-1.308,1.682
C2,2.907,0.817,1.926,0.089,2.299,-2.418
O3,3.049,1.627,0.965,-0.238,-1.624,1.767
C4,1.592,0.289,2.275,-0.939,-0.220,-1.100
C5,0.532,0.194,1.416,1.448,0.312,1.518
C6,0.541,0.652,0.012,-0.122,1.924,-0.921
O7,0.493,2.123,-0.080,0.339,-1.402,0.326
C8,-0.629,0.123,-0.749,-0.515,-1.056,0.051
C9,-1.614,0.926,-1.287,-0.317,2.259,-0.091
C10,-2.712,0.410,-1.955,0.365,-1.591,0.209
C11,-2.803,-0.992,-2.055,0.180,0.509,-0.190
N12,-3.961,-1.557,-2.748,1.274,0.103,0.729
O13,-4.749,-0.794,-3.209,-1.715,1.779,-0.989
O14,-4.055,-2.750,-2.812,0.075,-1.966,0.031
C15,-1.832,-1.863,-1.574,0.294,2.243,1.070
C16,-0.782,-1.268,-0.861,0.399,-0.027,-0.765
H17,3.925,0.787,3.800,0.035,-0.218,-0.735
H18,4.954,0.875,2.369,1.091,0.397,-0.534
H19,4.141,-0.673,2.810,0.132,0.797,-0.084
H20,1.512,-0.079,3.271,-0.271,-0.296,0.567
H21,-0.381,-0.216,1.790,-0.440,-0.223,0.229
H22,1.456,0.318,-0.468,0.242,-0.061,-0.128
H23,1.379,2.382,0.224,-0.165,-0.047,-0.033
H24,-1.562,2.041,-1.197,0.220,-1.281,-0.008
H25,-3.467,1.038,-2.381,-0.207,0.090,-0.068
H26,-1.910,-2.904,-1.617,-0.250,-1.235,-0.349
H27,0.030,-1.892,-0.514,-0.076,-0.159,0.234

CC(=O)Oc1ccc(S(C)(=O)=O)s1:

Energy above the relaxed shape: 1.617 eV

atom,x (Å),y (Å),z (Å),Fx (eV/Å),Fy (eV/Å),Fz (eV/Å)
C1,-3.582,-2.332,-1.094,-3.214,1.670,0.929
C2,-2.446,-1.408,-1.026,-2.441,-1.657,5.002
O3,-1.908,-0.996,-1.921,4.020,2.944,-5.922
O4,-2.097,-1.015,0.297,-2.596,-2.555,-0.475
C5,-1.048,-0.248,0.501,1.280,-4.781,-1.166
C6,-1.161,0.995,0.719,4.843,5.316,1.888
C7,0.180,1.590,1.035,0.815,-2.953,-1.126
C8,1.188,0.580,0.892,-2.556,1.913,0.572
S9,2.873,0.894,1.097,-0.430,-0.150,-1.698
C10,3.430,1.027,-0.637,1.619,3.971,3.493
O11,3.051,2.107,1.803,0.050,1.038,0.092
O12,3.411,-0.304,1.602,1.069,-1.593,0.659
S13,0.543,-1.020,0.569,-0.336,1.714,0.059
H14,-3.331,-3.279,-0.760,0.513,-1.748,1.016
H15,-4.413,-1.892,-0.408,1.319,-1.020,-1.080
H16,-4.013,-2.470,-2.101,0.606,0.571,0.407
H17,-2.002,1.559,0.757,-2.480,1.228,-0.030
H18,0.478,2.607,1.276,-0.401,-0.188,-0.061
H19,4.517,1.208,-0.519,-0.464,-0.276,-0.182
H20,3.243,0.138,-1.049,-0.905,-3.096,-1.977
H21,3.004,1.941,-1.036,-0.312,-0.346,-0.400

N#Cc1ccc(C/C=C\CCO)cc1:

Energy above the relaxed shape: 0.408 eV

atom,x (Å),y (Å),z (Å),Fx (eV/Å),Fy (eV/Å),Fz (eV/Å)
N1,-0.662,-2.182,-5.528,-0.209,-1.371,-2.159
C2,-0.584,-1.601,-4.554,0.264,1.939,2.854
C3,-0.462,-0.803,-3.330,-1.520,-0.191,-1.519
C4,0.566,-1.057,-2.475,0.966,1.209,1.924
C5,0.723,-0.260,-1.305,-1.124,-0.526,-1.023
C6,-0.214,0.723,-0.990,0.029,-0.576,-1.728
C7,-0.108,1.516,0.230,-0.846,-0.199,1.692
C8,-1.004,0.919,1.334,0.213,0.234,-0.171
C9,-0.593,0.476,2.547,-1.251,0.785,-0.989
C10,0.800,0.481,3.082,-1.261,-0.503,1.065
C11,1.345,-0.921,3.042,-1.448,-1.689,0.160
O12,1.406,-1.440,1.713,1.091,0.222,0.424
C13,-1.248,0.967,-1.898,-0.238,-1.077,-1.108
C14,-1.421,0.204,-3.066,1.123,0.032,0.709
H15,1.304,-1.788,-2.705,0.321,-0.517,-0.132
H16,1.502,-0.440,-0.607,0.718,-0.264,0.303
H17,-0.371,2.550,0.063,-0.300,0.318,-0.121
H18,0.898,1.512,0.559,1.046,0.010,0.392
H19,-2.075,0.877,1.056,0.675,-0.079,0.360
H20,-1.414,0.144,3.192,0.534,-0.142,-0.007
H21,1.435,1.115,2.520,0.627,0.752,-0.415
H22,0.730,0.818,4.137,0.368,-0.081,-0.547
H23,0.679,-1.632,3.652,0.972,1.066,-0.507
H24,2.343,-0.949,3.422,0.602,-0.163,0.240
H25,0.539,-1.418,1.333,-0.801,0.082,-0.158
H26,-1.957,1.731,-1.709,-0.505,0.687,0.272
H27,-2.197,0.399,-3.793,-0.049,0.041,0.190